Bonds broken and formed, calculated (gas phase, 298.15 K, bond dissociation enthalpies in kcal/mol, ±0.5 kcal/mol)

COC(=O)c1ccc(Br)nc1 + Cl -> CCl + O=C(O)c1ccc(Br)nc1: ΔH -2.2 kcal/mol
  broken: C-O in COC(=O)c1ccc(Br)nc1 89.3, Cl-H in Cl 103.0
  formed: C-Cl in CCl 83.6, O-H in O=C(O)c1ccc(Br)nc1 110.9